# Electron affinities of radicals, computed (gas phase, 298.15 K, ±0.03 eV)

radical: anion, electron affinity (eV)
CC(=O)NC1(OCc2cccc3cccnc23)CCCC[N]C1: CC(=O)NC1(OCc2cccc3cccnc23)CCCC[N-]C1, 1.433
[CH2]C(=O)NC1(OCc2cccc3cccnc23)CCCCNC1: [CH2-]C(=O)NC1(OCc2cccc3cccnc23)CCCCNC1, 1.850
CC(C)[N]c1nnsn1: CC(C)[N-]c1nnsn1, 2.588
COC1(C(C)c2ncc(C(=O)O)nn2)C([O])CCN1CC(F)F: COC1(C(C)c2ncc(C(=O)O)nn2)C([O-])CCN1CC(F)F, 2.973
CC(=O)[N]C1(OCc2cccc3cccnc23)CCCCNC1: CC(=O)[N-]C1(OCc2cccc3cccnc23)CCCCNC1, 3.163
COC1(C(C)c2ncc(C([O])=O)nn2)C(O)CCN1CC(F)F: COC1(C(C)c2ncc(C(=O)[O-])nn2)C(O)CCN1CC(F)F, 4.401